Electron affinities of radicals, calculated (isolated molecules, 298.15 K, ±3 kJ/mol)

| radical | anion | electron affinity (kJ/mol) |
| --- | --- | --- |
| [CH2]C(=O)N(C)Cc1ccc(C(F)(F)F)cc1 | [CH2-]C(=O)N(C)Cc1ccc(C(F)(F)F)cc1 | 193 |